Conformers, computed (gas phase, atoms numbered as in the SMILES, hydrogens last, ±0.004 eV):

**CC(=O)O[C@H](CO)C(=O)O**

| conformer | shape | energy above the lowest (eV) |
| --- | --- | --- |
| 1 | C1-C2-O4-C5 -173°; C2-O4-C5-C6 -168°; O4-C5-C6-O7 -65°; C5-C6-O7-H17 56°; O4-C5-C8-O9 5° | 0.000 |
| 2 | C1-C2-O4-C5 -177°; C2-O4-C5-C6 -169°; O4-C5-C6-O7 -63°; C5-C6-O7-H17 58°; O4-C5-C8-O9 -171° | 0.036 |
| 3 | C1-C2-O4-C5 -179°; C2-O4-C5-C6 -160°; O4-C5-C6-O7 169°; C5-C6-O7-H17 52°; O4-C5-C8-O9 173°; hydrogen bond O7-H···O9 2.08 Å | 0.046 |
| 4 | C1-C2-O4-C5 -176°; C2-O4-C5-C6 -167°; O4-C5-C6-O7 165°; C5-C6-O7-H17 56°; O4-C5-C8-O9 5° | 0.068 |
| 5 | C1-C2-O4-C5 179°; C2-O4-C5-C6 -87°; O4-C5-C6-O7 -62°; C5-C6-O7-H17 -69°; O4-C5-C8-O9 132°; hydrogen bond O7-H···O9 2.23 Å | 0.071 |

**CC(C)(C)[C@H](N)C(=O)NCBr**

| conformer | shape | energy above the lowest (eV) |
| --- | --- | --- |
| 1 | C1-C2-C5-N6 -55°; C2-C5-N6-H22 52°; C2-C5-C7-O8 -79°; C5-C7-N9-C10 -172°; C7-N9-C10-Br11 88° | 0.000 |
| 2 | C1-C2-C5-N6 -178°; C2-C5-N6-H22 166°; C2-C5-C7-O8 -83°; C5-C7-N9-C10 172°; C7-N9-C10-Br11 -88° | 0.019 |
| 3 | C1-C2-C5-N6 -165°; C2-C5-N6-H22 -44°; C2-C5-C7-O8 -34°; C5-C7-N9-C10 -175°; C7-N9-C10-Br11 89°; hydrogen bond N9-H···N6 2.07 Å | 0.052 |
| 4 | C1-C2-C5-N6 72°; C2-C5-N6-H22 70°; C2-C5-C7-O8 -28°; C5-C7-N9-C10 -174°; C7-N9-C10-Br11 88°; hydrogen bond N9-H···N6 2.09 Å | 0.052 |
| 5 | C1-C2-C5-N6 179°; C2-C5-N6-H22 163°; C2-C5-C7-O8 86°; C5-C7-N9-C10 172°; C7-N9-C10-Br11 -86° | 0.064 |

**O=C(Nc1cccc(S(=O)(=O)CNO)c1)c1nnc(F)n1CCO**

| conformer | shape | energy above the lowest (eV) |
| --- | --- | --- |
| 1 | O1-C2-N3-C4 -2°; C2-N3-C4-C5 -176°; C7-C8-S9-O10 156°; C8-S9-C12-N13 69°; S9-C12-N13-O14 174°; hydrogen bond N3-H···N17 2.18 Å; hydrogen bond O24-H···O1 2.06 Å | 0.000 |
| 2 | O1-C2-N3-C4 -3°; C2-N3-C4-C5 9°; C7-C8-S9-O10 -28°; C8-S9-C12-N13 -44°; S9-C12-N13-O14 -60°; hydrogen bond N3-H···N17 2.18 Å; hydrogen bond O24-H···O1 2.03 Å | 0.043 |
| 3 | O1-C2-N3-C4 -1°; C2-N3-C4-C5 1°; C7-C8-S9-O10 -28°; C8-S9-C12-N13 172°; S9-C12-N13-O14 -73°; hydrogen bond N3-H···N17 2.20 Å; hydrogen bond O14-H···O11 2.03 Å | 0.048 |
| 4 | O1-C2-N3-C4 1°; C2-N3-C4-C5 0°; C7-C8-S9-O10 -29°; C8-S9-C12-N13 -45°; S9-C12-N13-O14 -60°; hydrogen bond N3-H···N17 2.19 Å | 0.089 |
| 5 | O1-C2-N3-C4 0°; C2-N3-C4-C5 0°; C7-C8-S9-O10 160°; C8-S9-C12-N13 172°; S9-C12-N13-O14 -73°; hydrogen bond N3-H···N17 2.20 Å; hydrogen bond O14-H···O11 2.02 Å | 0.136 |

**O=[N+]([O-])[C@H]1O[C@@H]1C1CCC1**

| conformer | shape | energy above the lowest (eV) |
| --- | --- | --- |
| 1 | O1-N2-C4-O5 -27°; O5-C6-C7-C8 65° | 0.000 |
| 2 | O1-N2-C4-O5 154°; O5-C6-C7-C8 88° | 0.031 |
| 3 | O1-N2-C4-O5 -27°; O5-C6-C7-C8 72° | 0.048 |
| 4 | O1-N2-C4-O5 -25°; O5-C6-C7-C8 -153° | 0.053 |